Calculated deprotonation enthalpies (gas phase, 298.15 K, machine-learned potential, ±1.9 kJ/mol):

COCC(C)CC(N)=O:

ion formed	atom	deprotonation enthalpy (kJ/mol)
COCC(C)CC([NH-])=O	N	1502
COCC(C)[CH-]C(N)=O	C	1556

N#CCN=CCC(=O)O:

ion formed	atom	deprotonation enthalpy (kJ/mol)
N#CCN=C[CH-]C(=O)O	C	1382
N#CCN=CCC(=O)[O-]	O	1387
N#C[CH-]N=CCC(=O)O	C	1420

OCc1ccc(F)o1:

ion formed	atom	deprotonation enthalpy (kJ/mol)
[O-]Cc1ccc(F)o1	O	1536

CSC1CNCNC1:

ion formed	atom	deprotonation enthalpy (kJ/mol)
CSC1C[N-]CNC1	N	1592

N#CCOCC(N)=O:

ion formed	atom	deprotonation enthalpy (kJ/mol)
N#CCOCC([NH-])=O	N	1457
N#C[CH-]OCC(N)=O	C	1512
N#CCO[CH-]C(N)=O	C	1524